Calculated conformers (isolated molecules, atoms numbered as in the SMILES, hydrogens last, ±0.004 eV)

O[C@@H]1[C@@H]2CCCO[C@](O)(OCCc3ccccc3)C[C@]12O:

{"conformer": "1", "shape": "H22-O1-C2-C3 151°; O7-C8-O9-H31 -29°; O7-C8-O10-C11 62°; C8-O10-C11-C12 -178°; O10-C11-C12-C13 -64°; hydrogen bond O21-H···O9 2.01 Å", "delta_e_ev": 0.000}
{"conformer": "2", "shape": "H22-O1-C2-C3 149°; O7-C8-O9-H31 87°; O7-C8-O10-C11 63°; C8-O10-C11-C12 -177°; O10-C11-C12-C13 180°; hydrogen bond O9-H···O21 1.98 Å", "delta_e_ev": 0.035}
{"conformer": "3", "shape": "H22-O1-C2-C3 150°; O7-C8-O9-H31 84°; O7-C8-O10-C11 63°; C8-O10-C11-C12 104°; O10-C11-C12-C13 180°; hydrogen bond O9-H···O21 1.97 Å", "delta_e_ev": 0.042}
{"conformer": "4", "shape": "H22-O1-C2-C3 155°; O7-C8-O9-H31 -70°; O7-C8-O10-C11 -57°; C8-O10-C11-C12 172°; O10-C11-C12-C13 178°; hydrogen bond O21-H···O9 2.03 Å", "delta_e_ev": 0.052}
{"conformer": "5", "shape": "H22-O1-C2-C3 149°; O7-C8-O9-H31 86°; O7-C8-O10-C11 77°; C8-O10-C11-C12 -78°; O10-C11-C12-C13 -64°; hydrogen bond O9-H···O21 1.94 Å", "delta_e_ev": 0.089}

CP(C)c1ccccc1OC(F)(F)F:

{"conformer": "1", "shape": "C1-P2-C4-C5 -111°; C8-C9-O10-C11 -70°; C9-O10-C11-F12 -49°", "delta_e_ev": 0.000}
{"conformer": "2", "shape": "C1-P2-C4-C5 -112°; C8-C9-O10-C11 -5°; C9-O10-C11-F12 -177°", "delta_e_ev": 0.025}
{"conformer": "3", "shape": "C1-P2-C4-C5 129°; C8-C9-O10-C11 -40°; C9-O10-C11-F12 -164°", "delta_e_ev": 0.055}
{"conformer": "4", "shape": "C1-P2-C4-C5 128°; C8-C9-O10-C11 0°; C9-O10-C11-F12 180°", "delta_e_ev": 0.055}
{"conformer": "5", "shape": "C1-P2-C4-C5 -44°; C8-C9-O10-C11 -85°; C9-O10-C11-F12 -175°", "delta_e_ev": 0.058}

OCCC(=S)OCCl:

{"conformer": "1", "shape": "H9-O1-C2-C3 51°; O1-C2-C3-C4 -74°; C2-C3-C4-S5 81°; C3-C4-O6-C7 172°; C4-O6-C7-Cl8 -82°", "delta_e_ev": 0.000}
{"conformer": "2", "shape": "H9-O1-C2-C3 -60°; O1-C2-C3-C4 73°; C2-C3-C4-S5 100°; C3-C4-O6-C7 174°; C4-O6-C7-Cl8 -84°", "delta_e_ev": 0.015}
{"conformer": "3", "shape": "H9-O1-C2-C3 52°; O1-C2-C3-C4 -76°; C2-C3-C4-S5 -118°; C3-C4-O6-C7 178°; C4-O6-C7-Cl8 -83°", "delta_e_ev": 0.045}
{"conformer": "4", "shape": "H9-O1-C2-C3 178°; O1-C2-C3-C4 177°; C2-C3-C4-S5 94°; C3-C4-O6-C7 173°; C4-O6-C7-Cl8 -83°", "delta_e_ev": 0.054}
{"conformer": "5", "shape": "H9-O1-C2-C3 56°; O1-C2-C3-C4 -77°; C2-C3-C4-S5 -120°; C3-C4-O6-C7 -178°; C4-O6-C7-Cl8 178°", "delta_e_ev": 0.054}

15
OCCC(=S)OCCl conformer 1, 0.000 eV
O -2.6056 -0.0025 -0.4691
C -1.6040 0.9847 -0.4064
C -0.3313 0.5930 -1.1709
C 0.4235 -0.4459 -0.4049
S 0.0837 -2.0382 -0.4081
O 1.3749 0.1464 0.3445
C 2.0941 -0.6347 1.2672
Cl 1.1815 -0.8316 2.7741
H -2.2160 -0.8458 -0.2159
H -2.0249 1.8749 -0.8683
H -1.3463 1.2281 0.6291
H 0.3002 1.4727 -1.2910
H -0.6152 0.2006 -2.1439
H 2.2926 -1.6239 0.8689
H 2.9928 -0.0776 1.4947

15
OCCC(=S)OCCl conformer 2, 0.015 eV
O -1.5009 -1.5957 0.3266
C -1.1063 -0.7545 1.3876
C 0.3818 -0.3844 1.3554
C 0.6704 0.5938 0.2606
S 0.8431 2.1950 0.4534
O 0.7013 -0.0618 -0.9269
C 0.8260 0.6876 -2.1084
Cl -0.7599 1.2857 -2.6382
H -1.3288 -1.1445 -0.5032
H -1.7053 0.1603 1.4157
H -1.3008 -1.3137 2.2999
H 0.9643 -1.2926 1.1991
H 0.6557 0.0726 2.3026
H 1.4700 1.5475 -1.9598
H 1.1894 0.0045 -2.8643

15
OCCC(=S)OCCl conformer 3, 0.045 eV
O -1.7119 -1.5309 0.1985
C -0.4329 -1.8991 -0.2727
C 0.7133 -1.1631 0.4256
C 0.8729 0.2490 -0.0506
S 2.1872 0.8557 -0.7788
O -0.2710 0.9400 0.1969
C -0.3204 2.3090 -0.1276
Cl 0.4008 3.2919 1.1568
H -1.7690 -0.5733 0.1670
H -0.3331 -2.9628 -0.0689
H -0.3538 -1.7570 -1.3552
H 1.6497 -1.6835 0.2451
H 0.5130 -1.1515 1.4991
H 0.2249 2.5093 -1.0435
H -1.3696 2.5662 -0.1916

15
OCCC(=S)OCCl conformer 4, 0.054 eV
O 1.6749 -0.6491 -2.4079
C 0.5516 -0.4904 -1.5579
C 1.0606 -0.6447 -0.1318
C -0.0614 -0.4267 0.8353
S -0.9940 -1.5963 1.4632
O -0.2063 0.8995 1.0562
C -1.2946 1.3393 1.8255
Cl -2.7581 1.4803 0.8302
H 1.3789 -0.5813 -3.3168
H 0.0973 0.4956 -1.6841
H -0.2061 -1.2522 -1.7562
H 1.8418 0.0950 0.0418
H 1.4655 -1.6434 -0.0012
H -1.5114 0.6438 2.6292
H -1.0386 2.3306 2.1744